Conformers of CC(=O)CCC#CB(O)O (calculated, isolated molecules, atoms numbered as in the SMILES, hydrogens last, ±0.4 kJ/mol):

conformer: shape, ΔE (kJ/mol)
- 1: C1-C2-C4-C5 174°; C2-C4-C5-C6 178°; C7-B8-O9-H18 -180°; C7-B8-O10-H19 0°, 0.0
- 2: C1-C2-C4-C5 163°; C2-C4-C5-C6 -69°; C7-B8-O9-H18 1°; C7-B8-O10-H19 0°, 4.3
- 3: C1-C2-C4-C5 49°; C2-C4-C5-C6 55°; C7-B8-O9-H18 0°; C7-B8-O10-H19 -1°, 8.2
- 4: C1-C2-C4-C5 177°; C2-C4-C5-C6 180°; C7-B8-O9-H18 -180°; C7-B8-O10-H19 -180°, 17.6
- 5: C1-C2-C4-C5 112°; C2-C4-C5-C6 -64°; C7-B8-O9-H18 179°; C7-B8-O10-H19 -180°, 19.8